**Calculated electron affinities of radicals (isolated molecules, 298.15 K, machine-learned potential, ±0.5 kcal/mol)**

radical: anion; electron affinity (kcal/mol)
CSCC=CC(=O)[CH]N: CSCC=CC(=O)[CH-]N; 37.3
CSCC=CC(=O)C[NH]: CSCC=CC(=O)C[NH-]; 38.7
CS[CH]C(=O)C=CCS: CS[CH-]C(=O)C=CCS; 47.9
CSCC=CC(=O)[CH]F: CSCC=CC(=O)[CH-]F; 51.8
CS[CH]C(=O)C=CCO: CS[CH-]C(=O)C=CCO; 54.3
CSCC(=O)C=CC[O]: CSCC(=O)C=CC[O-]; 56.0
CSCC(=O)C=CC[S]: CSCC(=O)C=CC[S-]; 59.5